Calculated geometry (isolated molecules, Å, at the energy minimum)

28
C13H13NO
H -1.8269 -2.2255 2.1322
H 3.6819 -0.4679 -3.0255
C -0.5354 0.0323 -2.5325
H 1.9153 0.8551 -4.5036
C 0.4726 -0.6227 -0.4597
C -0.5865 0.9181 2.0179
C -0.6743 -0.4545 1.7782
C 1.7412 0.1145 -2.3633
C -1.7493 -1.1605 2.3102
C -2.7203 -0.5127 3.0702
N 0.6501 0.2992 -3.0985
C -1.5517 1.5675 2.7757
O 2.8735 0.8590 -4.3632
H 0.1508 -2.2168 0.9111
H -1.4697 2.6302 2.9544
C -2.6237 0.8525 3.3039
H 3.5744 1.1991 -2.4653
C 3.0541 0.4281 -3.0419
C -0.6738 -0.4215 -1.2346
C 1.6965 -0.3419 -1.0452
H -1.6570 -0.6089 -0.8252
H 2.6168 -0.4771 -0.4903
H -1.4049 0.1938 -3.1554
H 1.3534 -1.0524 1.4295
H 0.2403 1.4800 1.6017
H -3.3762 1.3582 3.8920
C 0.3774 -1.1492 0.9504
H -3.5485 -1.0758 3.4770
SMILES: OCc1cc(Cc2ccccc2)ccn1

40
C14H22N2OS
H 1.3201 1.9192 3.6001
H 1.2806 1.9078 1.8386
C -0.7355 0.5913 0.4414
C -0.5880 -0.1898 1.7645
H -3.4610 -1.1776 3.5049
C 0.1670 1.1449 -4.9329
H -0.7028 1.7089 -4.5984
H -1.7319 0.2279 -2.8183
H -0.8577 1.4095 2.9836
C 0.4862 0.0207 -3.9829
C 1.9007 -0.7671 1.5312
H -1.4567 1.3965 0.6115
C 0.4747 -1.3064 1.6352
C 2.2019 0.1708 2.6926
H 0.0029 0.7511 -5.9307
C 1.1664 1.2777 2.7325
C -0.2658 -1.3922 -1.0774
H 1.0291 1.2514 -2.3444
C -1.9167 -0.8024 2.1371
C -1.0418 0.6038 -2.0602
O 0.7902 -1.0861 -4.3707
H 2.0258 -0.2519 0.5783
S 0.0828 -2.4854 0.3108
C -1.1888 -0.2154 -0.7744
C -2.5087 -0.6988 3.3265
H -0.7625 -2.0580 -1.7947
H 0.3940 -1.9118 2.5420
H 1.0124 1.8342 -4.9543
H 3.2016 0.5948 2.5897
H -2.3985 -1.3852 1.3632
N -0.1599 0.6857 2.8598
H 2.1651 -0.3791 3.6357
H -2.2136 -0.5598 -0.6445
H 0.2201 1.0621 0.2034
N 0.9074 -0.7345 -1.6524
H -2.0502 -0.1620 4.1439
H 2.5879 -1.6139 1.5213
H 1.4484 -1.3929 -2.2005
C 0.4262 0.3502 -2.4998
H -1.2510 1.6618 -1.9112
SMILES: C=C[C@]12C[C@H]3C[C@H](C(C)=O)N[C@H]3S[C@H]1CCCN2